**Enthalpies of isomers, calculated (gas phase, 298.15 K)**

**C11H16N2 (±1 kJ/mol)**

isomer: ΔH relative to the lowest isomer listed (kJ/mol)
CN(C)[C@@H]1CC[C@H]1c1ccncc1: 0
CN(C)[C@@H]1CC[C@@H]1c1ccncc1: 11

**C16H14ClN (±1.2 kJ/mol)**

Cc1ccc(/N=C/C=C/c2ccc(Cl)cc2)cc1: 0
Cc1ccc(/N=C\C=C/c2ccc(Cl)cc2)cc1: 23
Cc1ccc(/N=C/C=C\c2ccc(Cl)cc2)cc1: 13
Cc1ccc(/N=C\C=C\c2ccc(Cl)cc2)cc1: 11

**C7H10N2O5 (±3 kJ/mol)**

CC(=O)NCC(=O)O/N=C\CC(=O)O: 183
COC(=O)/C=N/OC(=O)CNC(C)=O: 251
CC(=O)O[C@@H]1CCN([N+](=O)[O-])C(=O)C1: 402
CC(=O)NCC(=O)OC(=O)CC(N)=O: 0
CC(=O)N/C=N\OC(=O)COC(C)=O: 189

**C15H20F2N2OS (±1.3 kJ/mol)**

FC(F)[C@@H]1CCCNCS[C@H]1Oc1ccnc2c1CCC2: 0
FC(F)[C@@H]1CCCNCS[C@@H]1Oc1ccnc2c1CCC2: 3